## Reaction enthalpies from bond strengths, calculated (isolated molecules, 298.15 K, bond dissociation enthalpies in kJ/mol, ±3 kJ/mol)

O=C(CCO)c1cccc(-c2ccccc2)c1 + hydrogen chloride (Cl) -> O=C(CC(O)Cl)c1cccc(-c2ccccc2)c1 + hydrogen ([H][H]): ΔH 46.4 kJ/mol
  broken: C-H in O=C(CCO)c1cccc(-c2ccccc2)c1 398.0, Cl-H in hydrogen chloride (Cl) 431.1
  formed: C-Cl in O=C(CC(O)Cl)c1cccc(-c2ccccc2)c1 347.3, H-H in hydrogen ([H][H]) 435.4